## Calculated bond lengths and angles (isolated molecules, atoms numbered as in the SMILES, hydrogens last)

### C[C@@H]1CSC[C@H](OCc2cncnn2)[C@H]1Cl

bond: length (Å)
- C1-C2: 1.525
- C2-C3: 1.527
- C3-S4: 1.800
- S4-C5: 1.797
- C5-C6: 1.523
- C6-O7: 1.423
- O7-C8: 1.416
- C8-C9: 1.503
- C9:C10: 1.402
- C10:N11: 1.318
- N11:C12: 1.343
- C12:N13: 1.324
- N13:N14: 1.339
- C6-C15: 1.522
- C15-Cl16: 1.798
- C15-C2: 1.529
- N14:C9: 1.325

angle: value (degrees)
- C1-C2-C3: 109.1
- C1-C2-C15: 111.4
- C3-C2-C15: 110.9
- C2-C3-S4: 113.5
- C3-S4-C5: 95.6
- S4-C5-C6: 112.4
- C5-C6-O7: 108.2
- C5-C6-C15: 112.1
- O7-C6-C15: 107.0
- C6-O7-C8: 113.4
- O7-C8-C9: 111.4
- C8-C9-C10: 121.4
- C8-C9-N14: 117.4
- C10-C9-N14: 121.1

### CC(=O)[C@@H](Br)CCc1ccccc1

bond: length (Å)
- C1-C2: 1.503
- C2=O3: 1.210
- C2-C4: 1.522
- C4-Br5: 1.960
- C4-C6: 1.513
- C6-C7: 1.537
- C7-C8: 1.505
- C8:C9: 1.394
- C9:C10: 1.392
- C10:C11: 1.389
- C11:C12: 1.392
- C12:C13: 1.389
- C13:C8: 1.396

angle: value (degrees)
- C1-C2-O3: 122.9
- C1-C2-C4: 116.4
- O3-C2-C4: 120.6
- C2-C4-Br5: 105.6
- C2-C4-C6: 114.5
- Br5-C4-C6: 109.9
- C4-C6-C7: 112.1
- C6-C7-C8: 112.7
- C7-C8-C9: 120.6
- C7-C8-C13: 120.8
- C9-C8-C13: 118.5
- C8-C9-C10: 120.9
- C9-C10-C11: 120.0
- C10-C11-C12: 119.6

### N#Cc1cc2ncccc2cc1C(=O)OCCN

bond: length (Å)
- N1#C2: 1.158
- C2-C3: 1.437
- C3:C4: 1.378
- C4:C5: 1.412
- C5:N6: 1.363
- N6:C7: 1.313
- C7:C8: 1.416
- C8:C9: 1.367
- C9:C10: 1.415
- C10:C11: 1.411
- C11:C12: 1.373
- C12-C13: 1.496
- C13=O14: 1.206
- C13-O15: 1.329
- O15-C16: 1.445
- C16-C17: 1.505
- C17-N18: 1.456
- C12:C3: 1.428
- C10:C5: 1.414

angle: value (degrees)
- N1-C2-C3: 175.2
- C2-C3-C4: 116.3
- C2-C3-C12: 123.4
- C4-C3-C12: 120.3
- C3-C4-C5: 120.9
- C4-C5-N6: 117.9
- C4-C5-C10: 119.0
- N6-C5-C10: 123.1
- C5-N6-C7: 117.0
- N6-C7-C8: 124.4
- C7-C8-C9: 118.9
- C8-C9-C10: 118.7
- C9-C10-C11: 122.9
- C9-C10-C5: 117.9

### Fc1nc(Br)co1

bond: length (Å)
- F1-C2: 1.297
- C2:N3: 1.279
- N3:C4: 1.391
- C4-Br5: 1.853
- C4:C6: 1.347
- C6:O7: 1.383
- O7:C2: 1.331

angle: value (degrees)
- F1-C2-N3: 126.9
- F1-C2-O7: 115.2
- N3-C2-O7: 117.9
- C2-N3-C4: 101.7
- N3-C4-Br5: 121.8
- N3-C4-C6: 110.5
- Br5-C4-C6: 127.7
- C4-C6-O7: 106.9
- C6-O7-C2: 103.0

### COC/C=N/CNC(C)=O

bond: length (Å)
- C1-O2: 1.417
- O2-C3: 1.409
- C3-C4: 1.500
- C4=N5: 1.269
- N5-C6: 1.457
- C6-N7: 1.441
- N7-C8: 1.365
- C8-C9: 1.508
- C8=O10: 1.218

angle: value (degrees)
- C1-O2-C3: 111.8
- O2-C3-C4: 111.4
- C3-C4-N5: 121.7
- C4-N5-C6: 115.6
- N5-C6-N7: 110.1
- C6-N7-C8: 119.8
- N7-C8-C9: 115.7
- N7-C8-O10: 121.9
- C9-C8-O10: 122.3

### O=COB(OC(F)(F)F)n1nnc(C(F)(F)F)c1B(O)O

bond: length (Å)
- O1=C2: 1.185
- C2-O3: 1.376
- O3-B4: 1.350
- B4-O5: 1.364
- O5-C6: 1.352
- C6-F7: 1.334
- C6-F8: 1.316
- C6-F9: 1.326
- B4-N10: 1.493
- N10:N11: 1.354
- N11:N12: 1.295
- N12:C13: 1.357
- C13-C14: 1.490
- C14-F15: 1.330
- C14-F16: 1.352
- C14-F17: 1.326
- C13:C18: 1.377
- C18-B19: 1.564
- B19-O20: 1.364
- B19-O21: 1.343
- C18:N10: 1.364

angle: value (degrees)
- O1-C2-O3: 121.0
- C2-O3-B4: 123.7
- O3-B4-O5: 115.1
- O3-B4-N10: 122.4
- O5-B4-N10: 122.1
- B4-O5-C6: 125.3
- O5-C6-F7: 111.7
- O5-C6-F8: 108.4
- O5-C6-F9: 111.9
- F7-C6-F8: 108.3
- F7-C6-F9: 107.7
- F8-C6-F9: 108.8
- B4-N10-N11: 118.7
- B4-N10-C18: 130.1